**Computed bonds broken and formed (isolated molecules, 298.15 K, bond dissociation enthalpies in kcal/mol, from a machine-learned potential, ±0.5 kcal/mol)**

O=CCC#CCO + hydrogen chloride, Cl -> O=CCl + CC#CCO: ΔH -0.2 kcal/mol
  broken: C-C in O=CCC#CCO 70.9, Cl-H in hydrogen chloride, Cl 103.0
  formed: C-Cl in O=CCl 82.9, C-H in CC#CCO 91.2